Computed positions (Å) and forces (meV/Å, ±9), distorted molecules. Atoms in the order of the SMILES, hydrogens last

## N#CC[C@](N)(Br)C#N

Energy above the relaxed shape: 1760 meV

atom x y z Fx Fy Fz
N1 -2.448 0.769 1.478 -2 4 0
C2 -1.352 0.845 1.121 11 -27 -18
C3 0.014 0.914 0.609 236 -78 -128
C4 0.370 -0.367 -0.156 2278 121 -873
N5 -0.566 -0.624 -1.178 356 49 -11
Br6 0.521 -1.842 1.206 65 122 -158
C7 1.844 -0.228 -0.773 -26225 -3082 11083
N8 2.773 -0.112 -1.170 23292 2877 -9931
H9 0.712 1.064 1.429 -10 8 6
H10 0.090 1.752 -0.084 -6 21 -1
H11 -1.504 -0.719 -0.810 17 8 32
H12 -0.327 -1.435 -1.729 -13 -22 -3

## O=[N+]([O-])[C@H]1CC[C@@H](S)C1

Energy above the relaxed shape: 822 meV

atom x y z Fx Fy Fz
O1 -0.194 2.123 -0.574 1511 329 -1812
N2 -1.043 1.675 0.136 173 -229 2630
O3 -2.073 2.240 0.399 -1606 218 26
C4 -0.731 0.427 0.944 1977 -1217 -4145
C5 -1.197 -0.751 0.021 -1794 -692 2019
C6 -0.167 -0.905 -1.045 1260 -4659 2962
C7 1.141 -0.758 -0.208 600 -717 299
S8 2.606 -0.244 -1.147 -902 1197 -356
C9 0.784 0.193 0.996 -44 -1978 552
H10 -1.207 0.470 1.839 -1485 454 2373
H11 -1.355 -1.693 0.684 741 1437 -1087
H12 -2.197 -0.572 -0.360 -188 229 -121
H13 -0.270 -1.960 -1.478 383 1699 153
H14 -0.163 -0.174 -1.727 -366 2514 -2759
H15 1.520 -1.739 0.185 -814 711 -223
H16 1.988 0.934 -1.530 736 -741 119
H17 1.424 1.038 1.014 159 977 -100
H18 1.016 -0.379 1.927 -342 469 -530

## C[Si](C)(C)[C@H]1C=CCC[C@H]1CF

Energy above the relaxed shape: 11061 meV

atom x y z Fx Fy Fz
C1 -0.187 0.511 2.113 3446 -6268 7067
Si2 0.762 1.013 0.881 5136 325 -8132
C3 0.633 2.815 0.548 776 -991 -2608
C4 2.723 0.753 1.064 -9117 -3323 14682
C5 0.322 -0.123 -0.958 10712 4166 3038
C6 1.365 -1.265 -0.711 -17192 -3695 -620
C7 0.367 -2.459 -0.442 6909 -1037 -3670
C8 -1.071 -2.585 -0.784 2970 4636 15062
C9 -1.808 -1.250 -0.569 2234 -335 3146
C10 -0.988 -0.240 -1.343 -4583 -666 -3451
C11 -1.743 1.144 -1.341 3857 -2602 -6554
F12 -2.134 1.528 -0.234 -1476 2410 7924
H13 -1.129 0.639 2.097 -6807 958 -448
H14 0.151 0.937 3.035 270 996 685
H15 -0.002 -0.640 2.541 -488 2478 -1788
H16 1.011 3.237 1.408 423 1702 1826
H17 -0.333 3.064 0.247 -1873 782 401
H18 1.202 3.162 -0.343 259 -510 748
H19 2.783 -0.332 1.517 580 2193 -962
H20 3.141 0.927 0.322 7030 2394 -12166
H21 2.957 1.544 1.865 73 -1346 -975
H22 0.945 0.476 -1.796 -1524 -428 1728
H23 2.268 -1.395 -0.540 8155 -392 1319
H24 0.920 -3.557 -0.655 -1204 2738 1293
H25 -1.394 -3.393 0.271 322 2041 -3057
H26 -1.383 -3.003 -1.505 -3350 -5804 -9949
H27 -1.760 -0.879 0.579 -145 -1199 -2499
H28 -2.805 -1.519 -0.762 -1587 873 -810
H29 -0.806 -0.632 -2.429 -1528 717 1095
H30 -1.103 1.925 -1.835 -601 -635 114
H31 -2.628 0.924 -1.823 -1676 -174 -2437

## C#CC[C@H](OC(C)=O)C(C)(C)C

Energy above the relaxed shape: 324 meV

atom x y z Fx Fy Fz
C1 -3.721 0.689 0.497 92 28 -43
C2 -2.635 0.969 0.053 -130 -15 38
C3 -1.305 1.260 -0.473 77 -109 416
C4 -0.380 0.052 -0.338 -211 -710 348
O5 -0.311 -0.308 1.109 1780 5876 -2546
C6 -0.673 -1.425 1.513 -1181 -3623 1459
C7 -0.608 -1.479 3.010 -75 -312 251
O8 -1.020 -2.328 0.798 -370 -1059 -313
C9 1.030 0.238 -0.917 54 -87 327
C10 1.822 -1.045 -0.664 -22 -26 16
C11 0.925 0.455 -2.427 -83 7 -4
C12 1.755 1.416 -0.271 -7 34 14
H13 -4.681 0.446 0.878 -3 -1 4
H14 -0.881 2.109 0.064 -12 32 -4
H15 -1.387 1.540 -1.524 66 -65 17
H16 -0.843 -0.814 -0.809 -2 44 -86
H17 -1.295 -0.743 3.424 -22 0 8
H18 -0.875 -2.473 3.348 -1 -5 64
H19 0.394 -1.221 3.346 15 -9 9
H20 2.808 -0.967 -1.122 26 5 -16
H21 1.960 -1.219 0.403 -1 0 -9
H22 1.311 -1.911 -1.086 3 9 12
H23 0.449 1.404 -2.672 5 -2 -7
H24 1.923 0.467 -2.866 -10 -2 37
H25 0.360 -0.348 -2.902 0 1 2
H26 1.791 1.307 0.812 -2 -5 4
H27 1.276 2.366 -0.507 0 -1 2
H28 2.779 1.465 -0.641 13 -2 -1

## O/C(=C/C(F)F)Cc1ccco1

Energy above the relaxed shape: 4643 meV

atom x y z Fx Fy Fz
O1 -1.996 0.147 -0.907 -2819 8325 6997
C2 -1.186 0.486 0.348 -2784 -3616 -5818
C3 -1.588 1.531 1.002 613 3674 2836
C4 -0.864 1.957 2.315 1189 -2643 -470
F5 0.525 2.056 2.065 -1478 356 332
F6 -0.950 0.834 3.161 9 1215 -175
C7 -0.321 -0.688 0.527 1949 426 5226
C8 0.748 -0.863 -0.488 -2493 -488 -1394
C9 2.068 -0.540 -0.731 -11899 -8337 -12944
C10 2.214 -1.119 -2.012 472 48 -2900
C11 1.002 -1.571 -2.610 3561 3100 6808
O12 0.097 -1.423 -1.563 673 -633 -1568
H13 -1.697 -0.483 -1.396 3719 -6106 -4050
H14 -2.285 2.313 0.694 7 -907 -518
H15 -1.168 2.836 2.917 -23 -505 -868
H16 0.287 -0.369 1.445 -775 -906 -639
H17 -0.966 -1.622 0.880 1533 1829 -1274
H18 2.445 -0.219 -0.053 9617 6943 13318
H19 3.151 -1.088 -2.545 25 -146 -182
H20 0.836 -2.072 -3.459 -1097 -1628 -2717

## COC(=O)/C=C\[C@H]1C[C@H]1C

Energy above the relaxed shape: 279 meV

atom x y z Fx Fy Fz
C1 2.448 1.373 3.337 -1171 -1704 -156
O2 2.065 0.168 2.546 307 1147 1192
C3 1.296 0.454 1.491 363 2046 -72
O4 1.004 1.603 1.179 5 -763 314
C5 0.964 -0.740 0.791 -1341 -1085 -2062
C6 0.197 -0.818 -0.346 1318 -1812 1449
C7 -0.392 0.239 -1.094 -1092 -481 -579
C8 -0.581 0.100 -2.581 -145 -337 77
C9 -1.790 0.042 -1.711 576 209 -61
C10 -2.548 -1.232 -1.545 -176 -1482 101
H11 2.983 2.022 2.699 703 674 -489
H12 3.032 0.955 4.148 80 186 -4
H13 1.549 1.883 3.696 217 -243 -69
H14 1.378 -1.646 1.181 41 -318 213
H15 0.054 -1.858 -0.720 96 921 201
H16 -0.221 1.201 -0.730 318 1286 413
H17 -0.289 -0.833 -3.032 166 -94 -56
H18 -0.363 0.977 -3.145 -27 364 -386
H19 -2.368 0.950 -1.675 -211 38 40
H20 -3.356 -1.332 -2.281 151 231 132
H21 -1.932 -2.163 -1.683 -313 1031 92
H22 -3.002 -1.330 -0.547 137 187 -293

## C=C[C@H](OC/C=C/[C@@H]1CO1)c1ccncc1

Energy above the relaxed shape: 7428 meV

atom x y z Fx Fy Fz
C1 2.163 1.123 3.440 7056 -3984 843
C2 0.970 1.091 2.990 -174 -2645 -2527
C3 0.437 0.080 1.963 -4361 5135 1434
O4 1.304 -0.788 1.683 4880 -6000 -2740
C5 0.801 -1.996 0.892 -3726 2442 2604
C6 0.610 -1.685 -0.570 8952 -66 3027
C7 -0.414 -1.646 -1.272 -7524 -3822 -1725
C8 -0.482 -1.617 -2.801 2294 4273 4423
C9 -1.656 -0.898 -3.356 5518 2872 -5176
O10 -1.470 -2.211 -3.392 -2431 -5875 -3377
C11 -0.049 0.961 0.674 -8819 -6517 11200
C12 -1.458 1.120 0.563 1412 -1640 1541
C13 -1.781 1.763 -0.542 -7201 -1522 1338
N14 -0.999 2.221 -1.381 175 4419 -6243
C15 0.237 2.181 -1.194 2726 -1729 811
C16 0.688 1.374 -0.188 11304 4973 -4286
H17 3.042 0.127 3.245 -2981 2986 134
H18 2.688 1.806 4.093 -789 410 50
H19 0.409 1.859 3.275 -2961 2966 747
H20 -0.416 -0.410 2.514 -285 629 -888
H21 1.343 -2.837 1.309 606 44 -888
H22 -0.275 -2.089 1.370 1643 -259 -992
H23 1.647 -1.492 -1.024 -1478 1 283
H24 -1.345 -2.227 -0.588 1796 2192 -2472
H25 0.489 -1.407 -3.237 13 -587 -521
H26 -2.328 -0.600 -2.786 -5875 2428 5471
H27 -1.549 -0.108 -4.199 194 -2210 577
H28 -2.253 0.610 1.108 660 297 428
H29 -2.869 1.804 -0.787 671 233 79
H30 1.009 2.571 -1.763 601 1327 -1841
H31 1.820 1.477 0.149 -1898 -773 -1317

## CC#CN(C=O)C(=O)O

Energy above the relaxed shape: 207 meV

atom x y z Fx Fy Fz
C1 0.133 2.558 -1.563 -262 2873 -1503
C2 0.049 1.362 -0.845 106 -2626 1282
C3 0.012 0.317 -0.237 6 248 156
N4 -0.030 -0.865 0.469 -164 775 -273
C5 -0.101 -2.023 -0.290 194 -623 1789
O6 -0.128 -3.136 0.209 -79 257 -365
C7 -0.028 -0.778 1.940 200 -2513 -1223
O8 0.054 0.240 2.497 -14 1978 719
O9 -0.073 -1.967 2.534 -56 552 147
H10 -0.778 2.701 -2.206 900 -90 486
H11 0.140 3.411 -0.842 66 -535 -601
H12 1.044 2.650 -2.210 -800 -208 613
H13 -0.095 -1.843 -1.343 -55 191 -800
H14 -0.096 -2.678 1.875 -46 -278 -427